## Geometry, computed (gas phase, Å, at the energy minimum)

### CC[C@@H](O)CC(=O)CC(N)=O, C7H13NO3

24
CC[C@@H](O)CC(=O)CC(N)=O
C -3.667 0.366 1.160
C -2.666 0.211 0.025
C -1.257 -0.036 0.525
O -1.264 -1.260 1.241
C -0.264 -0.099 -0.624
C 1.154 -0.351 -0.188
O 1.455 -0.484 0.985
C 2.193 -0.454 -1.284
C 3.433 0.413 -1.089
N 4.011 0.331 0.132
O 3.876 1.077 -2.005
H -3.405 1.215 1.792
H -4.671 0.530 0.775
H -3.678 -0.527 1.781
H -2.951 -0.627 -0.615
H -2.661 1.107 -0.600
H -0.966 0.780 1.196
H -0.404 -1.333 1.664
H -0.267 0.830 -1.202
H -0.545 -0.894 -1.323
H 2.518 -1.497 -1.310
H 1.773 -0.202 -2.253
H 4.768 0.963 0.321
H 3.483 -0.058 0.896

Rotational constants (GHz): 2.965, 0.429, 0.401

### CC[C@@H](O)CC(=O)C[C@H]1CO1, C8H14O3

25
CC[C@@H](O)CC(=O)C[C@H]1CO1
C -3.279 -0.604 -2.074
C -1.832 -0.855 -1.679
C -1.501 -0.310 -0.304
O -2.332 -0.977 0.633
C -0.034 -0.517 0.037
C 0.354 0.024 1.389
O -0.462 0.442 2.187
C 1.835 0.069 1.705
C 2.444 1.314 1.116
C 3.809 1.322 0.599
O 2.690 1.283 -0.293
H -3.490 -1.008 -3.063
H -3.955 -1.067 -1.360
H -3.493 0.465 -2.096
H -1.624 -1.928 -1.678
H -1.157 -0.395 -2.404
H -1.717 0.765 -0.284
H -2.152 -0.565 1.485
H 0.621 -0.054 -0.707
H 0.199 -1.587 0.030
H 2.340 -0.802 1.286
H 1.954 0.082 2.788
H 2.023 2.251 1.465
H 4.372 2.245 0.582
H 4.387 0.407 0.639

Rotational constants (GHz): 2.147, 0.511, 0.437

### CC[C@@H](O)CC(=O)Cc1ccc(C#N)cc1, C13H15NO2

31
CC[C@@H](O)CC(=O)Cc1ccc(C#N)cc1
C -2.451 -3.477 1.796
C -2.381 -2.302 0.833
C -1.029 -2.184 0.158
O -0.828 -3.360 -0.608
C -0.955 -0.952 -0.730
C 0.380 -0.772 -1.406
O 1.249 -1.620 -1.375
C 0.618 0.555 -2.103
C 1.089 1.570 -1.090
C 2.325 1.399 -0.462
C 2.767 2.309 0.484
C 1.969 3.406 0.816
C 2.424 4.355 1.790
N 2.790 5.125 2.574
C 0.732 3.584 0.199
C 0.299 2.665 -0.747
H -2.246 -4.408 1.275
H -1.715 -3.367 2.593
H -3.435 -3.547 2.255
H -3.140 -2.408 0.054
H -2.588 -1.368 1.361
H -0.250 -2.107 0.926
H 0.067 -3.301 -0.958
H -1.715 -1.018 -1.516
H -1.172 -0.042 -0.161
H 1.377 0.400 -2.868
H -0.302 0.901 -2.572
H 2.936 0.543 -0.716
H 3.724 2.178 0.968
H 0.120 4.435 0.460
H -0.659 2.806 -1.229

Rotational constants (GHz): 0.955, 0.223, 0.202

### CC[C@@H](O)CC(=O)Cc1ccc(F)cc1, C12H15FO2

30
CC[C@@H](O)CC(=O)Cc1ccc(F)cc1
C 2.725 -1.515 3.145
C 1.579 -1.752 2.174
C 1.761 -0.999 0.872
O 2.953 -1.469 0.265
C 0.574 -1.196 -0.059
C 0.691 -0.429 -1.354
O 1.722 0.113 -1.700
C -0.563 -0.325 -2.199
C -1.451 0.762 -1.643
C -2.683 0.465 -1.066
C -3.488 1.469 -0.535
C -3.032 2.772 -0.589
F -3.799 3.749 -0.078
C -1.813 3.106 -1.151
C -1.025 2.091 -1.677
H 2.820 -0.455 3.380
H 3.665 -1.847 2.709
H 2.567 -2.053 4.078
H 1.496 -2.817 1.943
H 0.632 -1.444 2.623
H 1.857 0.072 1.090
H 3.080 -0.928 -0.521
H 0.482 -2.257 -0.313
H -0.360 -0.904 0.428
H -0.260 -0.093 -3.219
H -1.095 -1.276 -2.190
H -3.026 -0.561 -1.033
H -4.447 1.252 -0.089
H -1.497 4.138 -1.173
H -0.065 2.330 -2.115

Rotational constants (GHz): 1.035, 0.263, 0.238

### CC[C@@H](O)CC(C)=O, C6H12O2

20
CC[C@@H](O)CC(C)=O
C -0.086 2.876 -1.136
C 0.331 1.836 -0.108
C -0.174 0.447 -0.448
O 0.397 0.076 -1.691
C 0.197 -0.557 0.632
C -0.294 -1.959 0.351
C -0.085 -2.979 1.437
O -0.824 -2.253 -0.703
H 0.296 2.614 -2.119
H 0.292 3.862 -0.870
H -1.173 2.940 -1.203
H -0.046 2.109 0.880
H 1.420 1.793 -0.038
H -1.267 0.475 -0.539
H 0.002 -0.772 -1.919
H -0.193 -0.245 1.604
H 1.286 -0.599 0.735
H -0.459 -3.946 1.116
H -0.598 -2.665 2.345
H 0.976 -3.052 1.675

Rotational constants (GHz): 4.951, 1.006, 0.893